**Calculated tautomeric equilibria (gas phase, 298.15 K, ±0.016 eV)**

tautomer A: tautomer B, ΔH (A to B) (eV), ΔG (A to B) (eV), B at equilibrium (%)
- CC(C)(CS)C(N)=O: CC(C)(CS)C(=N)O, 0.539, 0.548, <1